## Calculated interaction energies (gas phase, molecules kept rigid in the shapes that they have in contact, zero with the same shapes far apart, ±0.4 kJ/mol)

### CC(=N)OC[SiH3] and Br, N···Br

distance (Å)  energy (kJ/mol)
2.80          -18
3.00          -37
3.20          -41
3.40          -39
3.60          -34
3.90          -26
4.20          -19
4.70          -11
5.20          -7
6.20          -3
7.20          -1
9.20          0

### CS(C)=O and CP, S···P

distance (Å)  energy (kJ/mol)
3.19          -10
3.39          -18
3.59          -20
3.79          -19
3.99          -17
4.29          -13
4.59          -10
5.09          -6
5.59          -4
6.59          -2
7.59          -1
9.59          0

### C[NH3+] and N, H···N

distance (Å)  energy (kJ/mol)
1.30          -57
1.50          -95
1.70          -104
1.90          -99
2.10          -89
2.40          -73
2.70          -59
3.20          -42
3.70          -31
4.70          -19
5.70          -12
7.70          -7

### CO[C@@H](C)Cl and CC(N)=O, O···H

distance (Å)  energy (kJ/mol)
1.62          -10
1.82          -25
2.02          -28
2.22          -26
2.42          -23
2.72          -17
3.02          -13
3.52          -8
4.02          -5
5.02          -2
6.02          -1
8.02          0

### NC(N)C(=O)O and Clc1ccccc1, C···C

distance (Å)  energy (kJ/mol)
2.78          -13
2.98          -25
3.18          -28
3.38          -26
3.58          -23
3.88          -18
4.18          -14
4.68          -8
5.18          -5
6.18          -2
7.18          -1
9.18          0

### C#CCN=C=N and C#C, C···C

distance (Å)  energy (kJ/mol)
2.87          -9
3.07          -14
3.27          -15
3.47          -15
3.67          -13
3.97          -11
4.27          -8
4.77          -5
5.27          -3
6.27          -1
7.27          0
9.27          0